## Computed geometry (gas phase, Å, at the energy minimum)

50
C16H27ClN2O2S2
C -3.48 0.70 1.42
H -1.87 -0.33 0.69
H 2.39 -2.15 -0.42
Cl 0.07 -0.77 2.87
H 1.84 0.66 -2.80
C -1.22 1.43 1.70
H 4.65 -1.29 -1.47
H -1.33 -0.88 -2.86
H -0.41 3.28 1.00
C 0.61 -2.22 -1.62
H 2.46 -3.41 -1.66
C 2.10 -2.40 -1.45
H -4.52 -0.10 -0.25
H 1.14 -0.61 -3.80
H 3.06 -1.85 -3.33
H -5.37 -0.27 1.30
H -0.44 3.04 -1.33
H 0.37 1.63 -0.73
C -1.00 -0.54 -1.87
S -1.70 1.14 -1.83
C 2.81 1.00 2.82
C -0.45 -2.51 -0.56
H 0.81 -0.30 -0.79
C 1.53 -0.38 -2.80
H -0.04 -2.39 0.44
C 3.87 -0.60 -1.79
O -0.03 1.81 3.42
C -4.40 -0.33 0.81
H 3.54 -0.05 -0.92
H -3.99 -1.33 0.91
H 0.29 -2.67 -2.57
C -1.09 2.52 0.63
C 0.14 0.96 2.32
H 2.78 -0.03 3.16
C -1.43 2.04 3.09
H -1.68 3.09 3.13
N -1.48 -1.45 -0.80
C 2.71 -1.34 -2.43
H -2.37 -1.86 -1.06
H -2.08 2.97 0.55
C 0.49 -0.71 -1.75
H -2.08 1.45 3.73
H 4.32 0.11 -2.49
O -3.90 1.73 1.93
N -2.16 0.41 1.34
H 2.55 1.68 3.63
C -0.59 2.12 -0.76
H 3.80 1.24 2.44
H -0.89 -3.50 -0.63
S 1.68 1.25 1.44

Structure: CS[C@@]1(Cl)OC[C@]1(CCS[C@@H]1NC[C@@H]2C[C@H](C)C[C@H]21)NC(C)=O

32
C9H20NOP
C -0.02 0.18 1.18
H 3.29 0.93 -1.07
H 3.37 2.17 -2.33
H -3.18 -1.24 0.91
P 1.09 1.78 -1.63
C 1.71 -1.24 0.20
C -0.86 -1.97 2.17
H -0.30 1.21 0.92
H -0.41 -2.57 1.38
C -1.88 0.22 2.79
C -1.26 -0.59 1.65
N 0.67 -0.38 0.03
H 0.69 0.24 2.01
C 0.36 0.10 -1.30
H -2.19 1.21 2.45
H 2.88 0.50 -2.73
H -2.58 0.22 0.13
H -1.74 -2.50 2.54
C 0.46 1.96 -3.35
O 2.37 -1.73 -0.70
H -0.61 2.14 -3.34
H -0.72 0.17 -1.42
H -1.89 -1.36 -0.28
C 2.82 1.29 -1.98
C -2.28 -0.75 0.53
H -2.75 -0.29 3.19
H 0.94 2.82 -3.82
H 1.90 -1.46 1.26
H -1.17 0.36 3.61
H -0.15 -1.89 2.99
H 0.67 1.08 -3.95
H 0.75 -0.62 -2.02

Structure: CP(C)CN(C=O)CC(C)(C)C